Enthalpies of homolysis (calculated, gas phase, 298.15 K, from a machine-learned potential, ±2 kJ/mol)

NCc1cc(C2CC2)no1

bond	radicals formed	enthalpy of homolysis (kJ/mol)
C-N	amino radical ([NH2]) + [CH2]c1cc(C2CC2)no1	303.9
C-H	N[CH]c1cc(C2CC2)no1 + hydrogen atom ([H])	339.1
N-H	[NH]Cc1cc(C2CC2)no1 + hydrogen atom ([H])	421.4
C-H	NCc1cc([C]2CC2)no1 + hydrogen atom ([H])	425.4
C-C	[CH2]N + [c]1cc(C2CC2)no1	431.1
C-H	NCc1cc(C2[CH]C2)no1 + hydrogen atom ([H])	455.5
C-C	NCc1c[c]no1 + [CH]1CC1	494.5
C-H	NCc1[c]c(C2CC2)no1 + hydrogen atom ([H])	506.2

NCc1cc(C=O)no1

bond	radicals formed	enthalpy of homolysis (kJ/mol)
C-N	amino radical ([NH2]) + [CH2]c1cc(C=O)no1	306.2
C-H	N[CH]c1cc(C=O)no1 + hydrogen atom ([H])	336.3
C-H	NCc1cc([C]=O)no1 + hydrogen atom ([H])	388.7
N-H	[NH]Cc1cc(C=O)no1 + hydrogen atom ([H])	421.9
C-C	NCc1c[c]no1 + formyl radical ([CH]=O)	422.0
C-C	[CH2]N + O=Cc1c[c]on1	438.8
C-H	NCc1[c]c(C=O)no1 + hydrogen atom ([H])	513.6